# Calculated torsional energies of F[C@@H](Cl)C1CC1 (gas phase, the rest relaxed at each angle, atoms numbered as in the SMILES, hydrogens last, ±0.1 kcal/mol)

F1-C2-C4-C5 angle (degrees): relative energy (kcal/mol)
0: 2.4
60: 1.1
120: 2.5
180: 1.4
240: 2.4
300: 1.3